# Calculated geometry (gas phase, Å, at the energy minimum)

31
C13H18
C 0.1427 -0.2877 0.7983
H 1.8212 0.9158 2.4694
C 2.3118 2.7143 1.4042
H 0.5297 3.2409 -2.7576
H -0.0862 1.4428 -1.3272
H -1.4862 -2.1795 2.2238
C 0.5941 1.7889 -0.5596
H -3.1592 -1.4675 0.4576
C 1.6571 1.4989 1.5724
C -1.0423 -2.8577 1.4945
H 1.9177 4.2533 -2.3545
C -0.5888 -3.3213 -0.9132
H -2.8347 -1.7784 -1.2508
C -0.5279 -0.9904 -0.1210
H 2.9847 3.0739 2.1702
C 0.7950 1.0125 0.5884
H 2.6205 4.4069 0.1235
H 0.0076 -3.0010 1.7517
H 0.2488 -0.6928 1.7983
H 0.3212 4.6680 -1.7471
H 0.4735 -3.4635 -0.7148
C 1.2385 3.0063 -0.7408
H -3.2000 -3.1233 -0.1659
H -1.5451 -3.8213 1.5815
C 0.9887 3.8349 -1.9698
H -0.6141 -0.5946 -1.1297
C -1.1993 -2.3237 0.0762
H -1.0881 -4.2881 -0.8330
H -0.6986 -2.9676 -1.9393
C -2.6900 -2.1615 -0.2397
C 2.1077 3.4627 0.2541
SMILES: Cc1cccc(/C=C/C(C)(C)C)c1

27
C11H15P
H 0.8848 0.3596 2.5005
C -1.5328 -2.3120 1.1559
H -1.4314 -1.2719 -0.7090
C -0.5715 2.6652 -3.3572
C 0.3133 0.7530 -0.0541
H 1.2635 0.5269 -4.0177
H 0.8651 1.5288 0.4687
C -0.2303 -1.4067 2.9810
H -0.3523 0.0960 -1.9422
H -0.4470 -2.0010 5.0357
H -0.9899 1.7758 -3.8313
H -2.2235 -3.0558 0.7834
H -1.4707 -3.1494 3.1327
C 0.1788 0.8643 -1.3836
C 1.8533 1.3175 -3.5511
C -0.1992 -0.3340 0.7894
H 2.7257 0.8749 -3.0733
H -1.3407 3.1413 -2.7514
C 0.2073 -0.3980 2.1235
C -1.0840 -1.3080 0.3136
H 0.4030 -0.4705 4.8098
P 0.8806 2.2576 -2.3036
H 2.1992 2.0027 -4.3250
H 1.2147 -1.9899 4.4560
H -0.2652 3.3664 -4.1331
C 0.2584 -1.4687 4.4005
C -1.1091 -2.3639 2.4819
SMILES: Cc1cccc(/C=C/P(C)C)c1

30
C16H13N
C 0.7297 -0.0614 -0.3348
C -1.6378 3.8680 -2.4043
C -0.4184 1.9240 -1.3764
C 0.6826 1.0644 -1.2684
H 1.7479 -4.1684 2.4684
H -2.1272 -1.1192 2.2417
H -2.2817 3.5316 -3.2176
H 1.6488 -0.6355 -0.3685
C 0.9035 -3.4968 2.4145
C -0.1983 -4.8028 4.1737
H 2.6515 2.5169 -3.6260
H -1.3469 4.8950 -2.6184
C 1.7872 1.2928 -2.0924
C -1.2770 -1.7863 2.2907
H 0.6914 4.0091 -3.7928
N -0.1965 -5.6890 4.9198
H -1.2848 1.7729 -0.7457
H -1.1562 0.1468 0.5616
C 0.6871 3.1858 -3.0905
C -0.4324 2.9795 -2.2790
C -0.1846 -1.5602 1.4454
H -2.2278 3.8633 -1.4898
C -0.2376 -0.4268 0.5227
C 1.7891 2.3478 -2.9969
H 2.6474 0.6402 -2.0192
C -1.2916 -2.8443 3.1860
H 1.7656 -2.2969 0.8868
C 0.9060 -2.4379 1.5255
H -2.1416 -3.0068 3.8323
C -0.1974 -3.7059 3.2516
SMILES: Cc1cccc(/C=C/c2ccc(C#N)cc2)c1

30
C16H13N
C 3.1397 -2.3375 -2.6644
C -0.0705 -2.0105 0.0720
C -1.0140 1.0822 0.1714
C -1.2707 0.5608 1.4421
C 2.0533 -2.2336 -1.7346
H 3.0489 -0.7832 -0.5031
C -1.1988 -1.9325 1.0145
C -1.1717 1.4060 2.5492
C -0.5084 3.2256 1.1166
H -0.6911 3.3745 3.2482
C 0.9061 -3.0075 -1.9108
C -0.1388 -2.8983 -1.0056
H 0.8409 -3.6871 -2.7478
H 1.1769 -0.5901 1.0932
H -1.1166 0.4390 -0.6933
H 0.3310 3.7680 -1.3660
H -2.4719 -0.9990 2.3562
H -1.3138 3.3381 -1.8192
C 1.0967 -1.2585 0.2484
C 2.1495 -1.3644 -0.6445
H -1.0268 -3.5015 -1.1395
H -0.0117 2.1785 -2.0533
C -0.7816 2.7293 2.3857
C -0.3894 2.9525 -1.3876
C -0.6324 2.4086 -0.0079
N 4.0184 -2.4164 -3.4152
H -1.6838 -2.8779 1.2293
H -1.3857 1.0197 3.5370
H -0.2049 4.2572 0.9950
C -1.6786 -0.8417 1.6340
SMILES: Cc1cccc(/C=C\c2ccc(C#N)cc2)c1

29
C15H13F
H 2.4514 -1.5543 2.3845
C 0.4158 1.7735 -0.2753
C -0.7270 -2.5857 -1.8345
C 0.6532 -1.0086 1.3458
C 2.1763 -2.7349 0.6117
C 0.2953 0.0295 2.3284
H -0.4923 1.8412 2.9575
C -0.9883 3.1489 -1.6240
H -2.7817 3.8960 -0.7374
H -0.1619 -2.9701 -2.6818
C -1.8960 3.2957 -0.5927
C 0.1702 2.4042 -1.4870
C 1.3646 -2.9922 -0.4866
C -0.2322 1.2413 2.0925
H 1.3206 1.1962 -0.1502
F -1.2316 3.7606 -2.7957
C -0.4854 1.8800 0.7891
C 0.1794 -2.2797 -0.6753
H 0.4826 -0.2309 3.3642
H -1.4660 -3.3396 -1.5601
C 1.8192 -1.7550 1.5295
H -2.3265 2.7721 1.4365
C -1.6297 2.6623 0.6160
H 0.8622 2.3333 -2.3129
H 1.6473 -3.7554 -1.1998
H 3.0875 -3.2992 0.7534
H -1.2652 -1.6958 -2.1560
C -0.1616 -1.2951 0.2472
H -1.0802 -0.7381 0.1130
SMILES: Cc1cccc(/C=C\c2ccc(F)cc2)c1

29
C15H12Cl2
H -0.9736 -3.8828 0.7101
C -0.8550 -2.8262 0.5162
C -3.0481 0.1846 0.0870
C 4.2116 -0.4732 -0.8132
Cl -4.3800 3.5932 0.7657
H -4.5648 2.6426 -1.3607
H 2.7272 -1.9778 -1.1265
C 3.4933 1.4752 0.4211
C -1.8383 -0.6392 0.1866
C 4.4768 0.7728 -0.2618
H -3.9725 -0.3152 0.3591
C -3.1140 1.4600 -0.3099
C -1.9746 -2.0078 0.4287
H -2.9643 -2.4296 0.5463
Cl 6.0568 1.4598 -0.4270
H -0.4238 0.9475 -0.1410
H 1.2858 -2.9223 0.4671
C 0.5791 -0.9175 0.1393
C 0.4153 -2.2880 0.3711
C -0.5520 -0.1096 0.0492
C -4.3954 2.2060 -0.3805
H -2.2250 2.0074 -0.5974
C 2.2277 0.9182 0.5482
C 1.9304 -0.3328 0.0016
H -5.2401 1.5812 -0.1073
H 1.4682 1.4543 1.1006
H 3.7211 2.4383 0.8528
C 2.9411 -1.0174 -0.6778
H 4.9871 -1.0015 -1.3474
SMILES: ClC/C=C/c1cccc(-c2ccc(Cl)cc2)c1